Calculated positions (Å) and forces (eV/Å, ±0.009), distorted molecules. Atoms in the order of the SMILES, hydrogens last

C=C(C)[C@@H]1CNC1=O

Energy above the relaxed shape: 4.653 eV

atom,x (Å),y (Å),z (Å),Fx (eV/Å),Fy (eV/Å),Fz (eV/Å)
C1,-1.786,-0.177,-1.337,-0.322,-1.261,-0.739
C2,-0.656,-0.273,-0.576,-2.610,-0.686,-2.784
C3,0.226,-1.487,-0.800,1.720,3.549,-2.348
C4,-0.371,0.824,0.340,15.208,-11.138,-6.497
C5,1.200,1.321,0.149,-2.667,1.320,-1.792
N6,1.411,0.726,1.410,5.240,2.646,-2.697
C7,0.315,0.254,1.660,-9.964,-5.941,2.860
O8,-0.261,-0.466,2.541,2.485,2.301,-2.060
H9,-2.244,-0.866,-2.168,1.590,0.947,1.827
H10,-2.448,0.621,-1.123,-0.533,0.874,0.110
H11,-0.307,-2.120,-1.527,1.035,0.453,-0.307
H12,1.379,-1.062,-1.020,-3.013,-1.881,0.263
H13,0.162,-1.999,0.064,0.639,-1.925,3.166
H14,-0.942,1.265,0.772,-12.757,10.591,6.998
H15,1.737,0.972,-0.801,-0.727,0.270,1.725
H16,1.155,2.391,0.241,0.658,0.585,-0.373
H17,2.271,0.664,1.752,4.018,-0.704,2.650

Bond to hydrogen, length, relaxed length, force on H away from its neighbour:
C1–H9 1.173 1.081 -2.472
C1–H10 1.059 1.082 1.014
C3–H11 1.102 1.087 -0.559
C3–H12 1.248 1.091 -3.470
C3–H13 1.006 1.091 3.657
C4–H14 0.841 1.088 17.811
C5–H15 1.146 1.088 -1.853
C5–H16 1.075 1.088 0.523
N6–H17 0.928 1.006 4.749

O=C(CO[N+](=O)[O-])OCCc1ccccc1

Energy above the relaxed shape: 1.026 eV

atom,x (Å),y (Å),z (Å),Fx (eV/Å),Fy (eV/Å),Fz (eV/Å)
O1,1.843,-0.446,3.000,0.035,-0.022,-0.040
C2,1.947,-0.531,1.805,-0.023,0.016,0.137
C3,2.765,-1.628,1.156,-0.021,0.030,-0.048
O4,2.606,-1.744,-0.254,0.000,-0.012,0.013
N5,1.336,-2.247,-0.617,0.039,0.012,-0.052
O6,1.198,-2.329,-1.802,0.000,0.000,0.029
O7,0.579,-2.526,0.275,-0.027,-0.001,0.021
O8,1.421,0.309,0.920,-0.200,0.267,-0.276
C9,0.614,1.363,1.482,-0.534,-1.133,1.702
C10,-0.165,2.041,0.452,6.174,2.312,-4.675
C11,-0.970,1.265,-0.460,-1.933,-1.018,0.329
C12,-2.311,1.196,-0.086,-0.505,-0.379,-0.428
C13,-3.197,0.369,-0.768,-0.134,0.034,-0.044
C14,-2.747,-0.405,-1.832,-0.054,0.013,0.049
C15,-1.412,-0.342,-2.213,0.000,0.063,-0.027
C16,-0.531,0.490,-1.533,0.299,0.147,0.113
H17,3.819,-1.389,1.270,0.008,0.007,0.004
H18,2.547,-2.563,1.662,-0.007,-0.016,0.011
H19,1.254,2.002,2.088,-0.127,0.131,-0.178
H20,-0.143,0.916,2.124,0.352,-0.414,0.578
H21,0.790,2.484,-0.326,-2.266,-0.938,1.842
H22,-0.523,2.984,0.735,-1.116,0.930,0.879
H23,-2.667,1.797,0.742,0.024,-0.042,0.008
H24,-4.234,0.328,-0.468,-0.016,-0.015,-0.012
H25,-3.433,-1.052,-2.361,0.010,0.000,0.012
H26,-1.051,-0.947,-3.034,0.004,0.033,0.031
H27,0.509,0.534,-1.830,0.016,-0.004,0.025

Bond to hydrogen, length, relaxed length, force on H away from its neighbour:
C3–H17 1.087 1.087 0.010
C3–H18 1.085 1.085 0.020
C9–H19 1.089 1.089 -0.097
C9–H20 1.089 1.089 0.266
C10–H21 1.309 1.091 -3.065
C10–H22 1.048 1.092 1.456
C12–H23 1.083 1.083 -0.025
C13–H24 1.080 1.080 0.013
C14–H25 1.081 1.081 -0.012
C15–H26 1.082 1.082 -0.041
C16–H27 1.082 1.082 0.008